Calculated reaction thermochemistry (gas phase, 298.15 K, ±0.7 kcal/mol):

reaction,type,heat of reaction (kcal/mol),ΔG (kcal/mol)
CN(C)COC(=O)C(O)S + O -> CN(C)CO + O=C(O)C(O)S,hydrolysis of the C(=O)-O bond,5.6,4.1
CN(C)COC(=O)C(O)S + ClCl -> CN(C)COC(=O)C(O)(S)Cl + Cl,chlorination of a saturated carbon,-28.1,-27.1
CN(C)COC(=O)C(O)[N+](=O)[O-] + O -> CN(C)CO + O=C(O)C(O)[N+](=O)[O-],hydrolysis of the C(=O)-O bond,7.0,5.5
CN(C)COC(=O)C(O)[N+](=O)[O-] + C -> CC(=O)OCN(C)C + O=[N+]([O-])CO,exchange of groups with methane,1.5,-1.8
CN(C)COC(=O)C(O)c1ccccc1 + C -> CN(C)COC(=O)CO + Cc1ccccc1,exchange of groups with methane,6.4,2.1
CN(C)COC(=O)C(O)c1ccccc1 -> CN(C)COC(=O)C(=O)c1ccccc1 + [H][H],loss of hydrogen from the alcohol,22.0,12.4